**Cactus cut from silver chloride, Ag14Cl14, heated, 1.5 ps at each temperature, computed**

{"temperature (K)": "300", "bonds left from before heating": "98%", "pieces": "1", "outcome": "bends but holds"}
{"temperature (K)": "700", "bonds left from before heating": "83%", "pieces": "1", "outcome": "rearranges"}
{"temperature (K)": "1100", "bonds left from before heating": "78%", "pieces": "1", "outcome": "rearranges"}
{"temperature (K)": "1600", "bonds left from before heating": "76%", "pieces": "1", "outcome": "rearranges"}
{"temperature (K)": "2200", "bonds left from before heating": "54%", "pieces": "1", "outcome": "loses its order"}

**Octopus cut from different solids and heated, 1.5 ps at each temperature**

| cut from | atoms | 300 K | 700 K | 1100 K | 1600 K | 2200 K |
| --- | --- | --- | --- | --- | --- | --- |
| gold | Au64 | loses its shape without heat | loses its shape without heat | loses its shape without heat | loses its shape without heat | loses its shape without heat |
| zinc sulfide | Zn14S14 | loses its shape without heat | loses its shape without heat | loses its shape without heat | loses its shape without heat | loses its shape without heat |
| magnesium oxide | Mg29O29 | bends but holds | bends but holds | rearranges | rearranges | rearranges |
| silver | Ag70 | loses its shape without heat | loses its shape without heat | loses its shape without heat | loses its shape without heat | loses its shape without heat |
| potassium bromide | K28Br28 | loses its shape without heat | loses its shape without heat | loses its shape without heat | loses its shape without heat | loses its shape without heat |
| germanium | Ge33H36 | holds its shape | holds its shape | holds its shape | holds its shape | holds its shape |
| zinc oxide | Zn11O11 | bends but holds | bends but holds | bends but holds | rearranges | rearranges |
| table salt | Na30Cl30 | loses its shape without heat | loses its shape without heat | loses its shape without heat | loses its shape without heat | loses its shape without heat |
| silver chloride | Ag28Cl28 | loses its shape without heat | loses its shape without heat | loses its shape without heat | loses its shape without heat | loses its shape without heat |
| diamond | C24H30 | holds its shape | holds its shape | holds its shape | holds its shape | holds its shape |
| silicon | H34Si30 | holds its shape | holds its shape | holds its shape | holds its shape | holds its shape |
| copper chloride | Cu10Cl10 | loses its shape without heat | loses its shape without heat | loses its shape without heat | loses its shape without heat | loses its shape without heat |
| silicon carbide | C13H30Si12 | holds its shape | holds its shape | holds its shape | holds its shape | holds its shape |
| calcium oxide | Ca30O30 | loses its shape without heat | loses its shape without heat | loses its shape without heat | loses its shape without heat | loses its shape without heat |

**Spider cut from silicon, H34Si26, heated, 1.5 ps at each temperature**

| temperature (K) | bonds left from before heating | pieces | outcome |
| --- | --- | --- | --- |
| 300 | 100% | 1 | holds its shape |
| 700 | 100% | 1 | holds its shape |
| 1100 | 100% | 1 | holds its shape |
| 1600 | 100% | 1 | holds its shape |
| 2200 | 96% | 1 | holds its shape |

Relaxed (Å):
Si -7.91 -0.30 2.59
Si -6.15 -1.54 1.70
Si -6.95 1.45 3.78
Si -4.33 -1.90 3.15
Si -4.76 -0.56 0.09
Si -5.69 2.65 2.23
Si -3.46 -3.63 1.84
Si -4.01 1.32 1.29
Si -2.97 -2.13 0.12
Si -2.88 -0.06 2.78
Si -2.63 2.85 0.17
Si -1.31 -1.00 1.31
Si -1.24 1.75 -1.33
Si -1.27 4.05 1.65
Si 0.29 -2.23 2.49
Si 0.06 0.31 -0.05
Si 0.22 2.73 2.89
Si 1.02 -3.93 1.05
Si 1.26 -1.13 -1.45
Si 1.45 1.25 1.57
Si 2.12 -5.62 2.23
Si 2.51 -2.71 -0.27
Si 2.09 -0.71 2.69
Si 3.56 -4.57 3.73
Si 3.79 -1.63 1.36
Si 5.04 -3.19 2.57
H -8.78 0.23 1.52
H -8.72 -1.18 3.46
H -6.62 -2.87 1.23
H -7.96 2.30 4.45
H -6.04 0.89 4.80
H -4.64 -2.17 4.57
H -5.34 -0.32 -1.25
H -5.02 3.81 2.85
H -6.58 3.15 1.16
H -4.47 -4.67 1.58
H -2.21 -4.26 2.33
H -2.57 -2.65 -1.21
H -2.36 0.53 4.04
H -3.52 3.81 -0.52
H -2.04 0.93 -2.28
H -0.41 2.69 -2.11
H -2.11 4.84 2.58
H -0.47 5.00 0.84
H -0.20 -2.72 3.80
H 1.15 3.63 3.62
H -0.54 1.95 3.89
H -0.12 -4.46 0.26
H 0.30 -1.82 -2.35
H 2.16 -0.30 -2.30
H 2.63 1.94 0.99
H 2.88 -6.48 1.31
H 1.14 -6.46 2.96
H 3.31 -3.56 -1.18
H 2.50 -0.49 4.09
H 2.74 -3.71 4.63
H 4.29 -5.55 4.56
H 4.66 -0.57 0.78
H 5.94 -2.49 3.51
H 5.87 -4.00 1.65